Bond lengths and angles, computed (gas phase, atoms numbered as in the SMILES, hydrogens last):

C[C@H]1C[C@@H](C=O)C[C@](C)(NO)[C@H]1N(B(O)O)C(=O)c1nc[nH]n1:

| bond | length (Å) |
| --- | --- |
| C1-C2 | 1.522 |
| C2-C3 | 1.526 |
| C3-C4 | 1.518 |
| C4-C5 | 1.504 |
| C5=O6 | 1.207 |
| C4-C7 | 1.531 |
| C7-C8 | 1.534 |
| C8-C9 | 1.524 |
| C8-N10 | 1.484 |
| N10-O11 | 1.438 |
| C8-C12 | 1.554 |
| C12-N13 | 1.493 |
| N13-B14 | 1.473 |
| B14-O15 | 1.351 |
| B14-O16 | 1.367 |
| N13-C17 | 1.367 |
| C17=O18 | 1.216 |
| C17-C19 | 1.504 |
| C19:N20 | 1.365 |
| N20:C21 | 1.319 |
| C21:N22 | 1.338 |
| N22:N23 | 1.348 |
| C12-C2 | 1.547 |
| N23:C19 | 1.320 |

| angle | value (degrees) |
| --- | --- |
| C1-C2-C3 | 111.5 |
| C1-C2-C12 | 111.7 |
| C3-C2-C12 | 115.8 |
| C2-C3-C4 | 110.5 |
| C3-C4-C5 | 112.9 |
| C3-C4-C7 | 111.8 |
| C5-C4-C7 | 109.2 |
| C4-C5-O6 | 125.1 |
| C4-C7-C8 | 113.3 |
| C7-C8-C9 | 110.0 |
| C7-C8-N10 | 103.6 |
| C7-C8-C12 | 115.0 |
| C9-C8-N10 | 111.3 |
| C9-C8-C12 | 112.1 |

C[C@H]1C[C@H](C=O)CCCC[C@@]1(C(=O)O)[N+](=O)[O-]:

| bond | length (Å) |
| --- | --- |
| C1-C2 | 1.528 |
| C2-C3 | 1.538 |
| C3-C4 | 1.536 |
| C4-C5 | 1.510 |
| C5=O6 | 1.206 |
| C4-C7 | 1.525 |
| C7-C8 | 1.532 |
| C8-C9 | 1.537 |
| C9-C10 | 1.535 |
| C10-C11 | 1.532 |
| C11-C12 | 1.533 |
| C12=O13 | 1.200 |
| C12-O14 | 1.342 |
| C11-N15 | 1.520 |
| N15=O16 | 1.220 |
| N15-O17 | 1.221 |
| C11-C2 | 1.542 |

| angle | value (degrees) |
| --- | --- |
| C1-C2-C3 | 111.0 |
| C1-C2-C11 | 113.3 |
| C3-C2-C11 | 112.8 |
| C2-C3-C4 | 112.8 |
| C3-C4-C5 | 108.4 |
| C3-C4-C7 | 115.6 |
| C5-C4-C7 | 111.3 |
| C4-C5-O6 | 125.1 |
| C4-C7-C8 | 116.2 |
| C7-C8-C9 | 117.4 |
| C8-C9-C10 | 117.5 |
| C9-C10-C11 | 114.9 |
| C10-C11-C12 | 108.6 |
| C10-C11-N15 | 108.6 |

C[C@H]1C[C@@H](C=O)CCCC[C@@]1(C(=O)O)[N+](=O)[O-]:

| bond | length (Å) |
| --- | --- |
| C1-C2 | 1.530 |
| C2-C3 | 1.538 |
| C3-C4 | 1.536 |
| C4-C5 | 1.518 |
| C5=O6 | 1.204 |
| C4-C7 | 1.540 |
| C7-C8 | 1.530 |
| C8-C9 | 1.525 |
| C9-C10 | 1.535 |
| C10-C11 | 1.526 |
| C11-C12 | 1.532 |
| C12=O13 | 1.200 |
| C12-O14 | 1.342 |
| C11-N15 | 1.520 |
| N15=O16 | 1.220 |
| N15-O17 | 1.220 |
| C11-C2 | 1.549 |

| angle | value (degrees) |
| --- | --- |
| C1-C2-C3 | 109.8 |
| C1-C2-C11 | 111.6 |
| C3-C2-C11 | 114.9 |
| C2-C3-C4 | 117.6 |
| C3-C4-C5 | 110.5 |
| C3-C4-C7 | 116.9 |
| C5-C4-C7 | 107.0 |
| C4-C5-O6 | 125.9 |
| C4-C7-C8 | 115.7 |
| C7-C8-C9 | 114.5 |
| C8-C9-C10 | 112.9 |
| C9-C10-C11 | 111.7 |
| C10-C11-C12 | 109.3 |
| C10-C11-N15 | 108.3 |

CC(C)[C@H]1CS[C@@H](C=O)C[C@@H](C)C1:

| bond | length (Å) |
| --- | --- |
| C1-C2 | 1.527 |
| C2-C3 | 1.525 |
| C2-C4 | 1.544 |
| C4-C5 | 1.529 |
| C5-S6 | 1.809 |
| S6-C7 | 1.820 |
| C7-C8 | 1.512 |
| C8=O9 | 1.208 |
| C7-C10 | 1.524 |
| C10-C11 | 1.534 |
| C11-C12 | 1.527 |
| C11-C13 | 1.535 |
| C13-C4 | 1.529 |

| angle | value (degrees) |
| --- | --- |
| C1-C2-C3 | 110.1 |
| C1-C2-C4 | 113.4 |
| C3-C2-C4 | 111.9 |
| C2-C4-C5 | 111.6 |
| C2-C4-C13 | 110.1 |
| C5-C4-C13 | 114.1 |
| C4-C5-S6 | 112.8 |
| C5-S6-C7 | 100.4 |
| S6-C7-C8 | 103.3 |
| S6-C7-C10 | 116.4 |
| C8-C7-C10 | 113.0 |
| C7-C8-O9 | 124.1 |
| C7-C10-C11 | 117.2 |
| C10-C11-C12 | 109.2 |